Computed reaction thermochemistry (isolated molecules, 298.15 K, ±0.03 eV):

reaction: heat of reaction (eV), Gibbs energy of reaction (eV)
O=S1(=O)CCC=C1CF + ClCl (chlorine) → O=S1(=O)CC(Cl)C=C1CF + Cl (hydrogen chloride): -1.163, -1.139
O=S1(=O)CCC=C1CF + Br (hydrogen bromide) → O=S1(=O)CCC(Br)C1CF: -0.656, -0.143
O=S1(=O)CCC=C1CF + C (methane) → CC1=CCCS1(=O)=O + CF (fluoromethane): 0.083, 0.033
O=S1(=O)CCC=C1CF + ClCl (chlorine) → O=S1(=O)C(CF)=CCC1Cl + Cl (hydrogen chloride): -1.045, -1.007
O=S1(=O)CCC=C1CF + O (water) → O=S1(=O)CCCC1(O)CF: -0.549, -0.022
O=S1(=O)CCC=C1CF + Cl (hydrogen chloride) → O=S1(=O)CCC(Cl)C1CF: -0.564, -0.057
O=S1(=O)CCC=C1CF + Cl (hydrogen chloride) → O=S1(=O)CCCC1(Cl)CF: -0.477, 0.018
O=S1(=O)CCC=C1CF + BrBr (bromine) → O=S1(=O)CCC(Br)C1(Br)CF: -0.951, -0.405
O=S1(=O)CCC=C1CO + ClCl (chlorine) → O=S1(=O)CC(Cl)C=C1CO + Cl (hydrogen chloride): -1.161, -1.141
O=S1(=O)CCC=C1CO + O (water) → O=S1(=O)CCC(O)C1CO: -0.555, 0.006
O=S1(=O)CCC=C1CO + [H][H] (hydrogen) → O=S1(=O)CCCC1CO: -1.330, -0.913
O=S1(=O)CCC=C1CO → O=CC1=CCCS1(=O)=O + [H][H] (hydrogen): 0.873, 0.477
O=S1(=O)CCC=C1CO + O (water) → O=S1(=O)CCCC1(O)CO: -0.637, -0.099
O=S1(=O)CCC=C1CO + Br (hydrogen bromide) → O=S1(=O)CCCC1(Br)CO: -0.652, -0.132
O=S1(=O)CCC=C1CO + ClCl (chlorine) → O=S1(=O)CCC=C1C(O)Cl + Cl (hydrogen chloride): -1.322, -1.280
O=S1(=O)CCC=C1CO + C (methane) → CC1=CCCS1(=O)=O + CO (methanol): 0.192, 0.088
O=S1(=O)CCC=C1F + O (water) → O=S1(=O)CCC(O)C1F: -0.591, -0.081
O=S1(=O)CCC=C1F + ClCl (chlorine) → O=S1(=O)CC(Cl)C=C1F + Cl (hydrogen chloride): -1.160, -1.135
O=S1(=O)CCC=C1F + [H][H] (hydrogen) → O=S1(=O)CCCC1F: -1.438, -1.050
O=S1(=O)CCC=C1F + O (water) → O=S1(=O)CCCC1(O)F: -1.049, -0.529
O=S1(=O)CCC=C1F + ClCl (chlorine) → O=S1(=O)C(F)=CCC1Cl + Cl (hydrogen chloride): -1.029, -1.003
O=S1(=O)CCC=C1F + Br (hydrogen bromide) → O=S1(=O)CCCC1(F)Br: -0.727, -0.245
O=S1(=O)CCC=C1F + Cl (hydrogen chloride) → O=S1(=O)CCC(Cl)C1F: -0.670, -0.184
O=S1(=O)CCC=C1F + Cl (hydrogen chloride) → O=S1(=O)CCCC1(F)Cl: -0.687, -0.204
O=S1(=O)CCC=C1OC(F)(F)F + Br (hydrogen bromide) → O=S1(=O)CCCC1(Br)OC(F)(F)F: -0.562, -0.053
O=S1(=O)CCC=C1OC(F)(F)F + Cl (hydrogen chloride) → O=S1(=O)CCC(Cl)C1OC(F)(F)F: -0.658, -0.171
O=S1(=O)CCC=C1OC(F)(F)F + Br (hydrogen bromide) → O=S1(=O)CCC(Br)C1OC(F)(F)F: -0.746, -0.253
O=S1(=O)CCC=C1OC(F)(F)F + ClCl (chlorine) → O=S1(=O)C(OC(F)(F)F)=CCC1Cl + Cl (hydrogen chloride): -1.025, -0.986
O=S1(=O)CCC=C1OC(F)(F)F + O (water) → O=S1(=O)CCCC1(O)OC(F)(F)F: -0.887, -0.351
O=S1(=O)CCC=C1OC(F)(F)F + ClCl (chlorine) → O=S1(=O)CC(Cl)C=C1OC(F)(F)F + Cl (hydrogen chloride): -1.158, -1.135
O=S1(=O)CCC=C1OC(F)(F)F + O (water) → O=S1(=O)CCC(O)C1OC(F)(F)F: -0.574, -0.059
O=S1(=O)CCC=C1OC(F)(F)F + Cl (hydrogen chloride) → O=S1(=O)CCCC1(Cl)OC(F)(F)F: -0.520, -0.013
O=S1(=O)CCC=C1S + ClCl (chlorine) → O=S1(=O)C(S)=CCC1Cl + Cl (hydrogen chloride): -1.048, -1.021
O=S1(=O)CCC=C1S + O (water) → O=S1(=O)CCC(O)C1S: -0.443, 0.077
O=S1(=O)CCC=C1S + Br (hydrogen bromide) → O=S1(=O)CCCC1(S)Br: -0.450, 0.039
O=S1(=O)CCC=C1S + Cl (hydrogen chloride) → O=S1(=O)CCC(Cl)C1S: -0.479, -0.001
O=S1(=O)CCC=C1S + BrBr (bromine) → O=S1(=O)CCC(Br)C1(S)Br: -0.846, -0.327
O=S1(=O)CCC=C1S + O (water) → O=S1(=O)CCCC1(O)S: -0.477, 0.031
O=S1(=O)CCC=C1S + ClCl (chlorine) → O=S1(=O)CC(Cl)C=C1S + Cl (hydrogen chloride): -1.173, -1.154
O=S1(=O)CCC=C1S + Br (hydrogen bromide) → O=S1(=O)CCC(Br)C1S: -0.566, -0.087
O=S1(=O)CCC=C1c1ccc(Cl)cc1 + ClCl (chlorine) → O=S1(=O)CCC=C1c1ccc(Cl)cc1Cl + Cl (hydrogen chloride): -1.179, -1.142
O=S1(=O)CCC=C1c1ccc(Cl)cc1 + Br (hydrogen bromide) → O=S1(=O)CCCC1(Br)c1ccc(Cl)cc1: -0.455, 0.050
O=S1(=O)CCC=C1c1ccc(Cl)cc1 + ClCl (chlorine) → O=S1(=O)CCC=C1c1ccc(Cl)c(Cl)c1 + Cl (hydrogen chloride): -1.170, -1.131
O=S1(=O)CCC=C1c1ccc(Cl)cc1 + ClCl (chlorine) → O=S1(=O)CC(Cl)C=C1c1ccc(Cl)cc1 + Cl (hydrogen chloride): -1.184, -1.158
O=S1(=O)CCC=C1c1ccc(Cl)cc1 + Cl (hydrogen chloride) → O=S1(=O)CCCC1(Cl)c1ccc(Cl)cc1: -0.363, 0.136
O=S1(=O)CCC=C1c1ccc(Cl)cc1 + O[N+](=O)[O-] (nitric acid) → O=[N+]([O-])c1cc(C2=CCCS2(=O)=O)ccc1Cl + O (water): -0.993, -0.925
O=S1(=O)CCC=C1c1ccc(Cl)cc1 + Br (hydrogen bromide) → O=S1(=O)CCC(Br)C1c1ccc(Cl)cc1: -0.552, -0.055
O=S1(=O)CCC=C1c1ccc(Cl)cc1 + Cl (hydrogen chloride) → O=S1(=O)CCC(Cl)C1c1ccc(Cl)cc1: -0.461, 0.032